**Conformers (computed, gas phase, atoms numbered as in the SMILES, hydrogens last, machine-learned potential, ±0.004 eV)**

CO[C@]1(Cl)c2scnc2C[C@H](C(C)(C)CCl)[C@H]1C:

conformer	shape	relative energy (eV)
1	C1-O2-C3-Cl4 69°; C10-C11-C12-C13 -70°; C11-C12-C15-Cl16 57°	0.000
2	C1-O2-C3-Cl4 70°; C10-C11-C12-C13 49°; C11-C12-C15-Cl16 -63°	0.010
3	C1-O2-C3-Cl4 69°; C10-C11-C12-C13 49°; C11-C12-C15-Cl16 178°	0.035
4	C1-O2-C3-Cl4 70°; C10-C11-C12-C13 -70°; C11-C12-C15-Cl16 -83°	0.131
5	C1-O2-C3-Cl4 -177°; C10-C11-C12-C13 162°; C11-C12-C15-Cl16 59°	0.143

CO[C@]1(Cl)c2scnc2C[C@H](C(C)(C)CCl)[C@@H]1C:

conformer	shape	relative energy (eV)
1	C1-O2-C3-Cl4 -61°; C10-C11-C12-C13 -45°; C11-C12-C15-Cl16 -57°	0.000
2	C1-O2-C3-Cl4 -61°; C10-C11-C12-C13 73°; C11-C12-C15-Cl16 84°	0.028
3	C1-O2-C3-Cl4 -61°; C10-C11-C12-C13 -31°; C11-C12-C15-Cl16 -64°	0.074
4	C1-O2-C3-Cl4 62°; C10-C11-C12-C13 -42°; C11-C12-C15-Cl16 63°	0.103

CO[C@]1(Cl)c2scnc2C[C@@H](C(C)(C)CCl)[C@H]1C:

conformer	shape	relative energy (eV)
1	C1-O2-C3-Cl4 71°; C10-C11-C12-C13 -170°; C11-C12-C15-Cl16 -55°	0.000
2	C1-O2-C3-Cl4 70°; C10-C11-C12-C13 164°; C11-C12-C15-Cl16 177°	0.023
3	C1-O2-C3-Cl4 71°; C10-C11-C12-C13 42°; C11-C12-C15-Cl16 171°	0.040
4	C1-O2-C3-Cl4 -69°; C10-C11-C12-C13 38°; C11-C12-C15-Cl16 -64°	0.045
5	C1-O2-C3-Cl4 -67°; C10-C11-C12-C13 39°; C11-C12-C15-Cl16 177°	0.081